Reaction enthalpies from bond strengths (computed, gas phase, 298.15 K, bond dissociation enthalpies in kcal/mol, ±0.5 kcal/mol):

CC(N)C(=O)NCO + [H][H] (hydrogen) -> CC(N)C(N)=O + CO (methanol); broken N-C in CC(N)C(=O)NCO 100.1, H-H in [H][H] (hydrogen) 104.1; formed N-H in CC(N)C(N)=O 113.8, C-H in CO (methanol) 96.0; ΔH 204.2 - 209.8 = -5.6 kcal/mol

CCC(N)C(=O)NCC(=O)O + Br (hydrogen bromide) -> O=C(O)CBr + CCC(N)C(N)=O; broken C-N in CCC(N)C(=O)NCC(=O)O 94.0, Br-H in Br (hydrogen bromide) 87.2; formed C-Br in O=C(O)CBr 62.0, N-H in CCC(N)C(N)=O 113.5; ΔH 181.2 - 175.5 = 5.7 kcal/mol

CCC(N)C(=O)NCC(C)(C)C + OO (hydrogen peroxide) -> O (water) + CC(O)C(N)C(=O)NCC(C)(C)C; broken H-C in CCC(N)C(=O)NCC(C)(C)C 98.0, O-O in OO (hydrogen peroxide) 50.1; formed H-O in O (water) 118.6, C-O in CC(O)C(N)C(=O)NCC(C)(C)C 97.6; ΔH 148.1 - 216.2 = -68.1 kcal/mol